Conformers, computed (isolated molecules, atoms numbered as in the SMILES, hydrogens last, from a machine-learned potential, ±0.1 kcal/mol)

**Cc1ccc(C[C@@H](O)[C@@H](N)O)cc1**

| conformer | shape | energy above the lowest (kcal/mol) |
| --- | --- | --- |
| 1 | C4-C5-C6-C7 81°; C5-C6-C7-O8 59°; C6-C7-O8-H22 -51°; C6-C7-C9-N10 171°; C7-C9-N10-H24 55°; hydrogen bond O11-H···O8 2.24 Å | 0.00 |
| 2 | C4-C5-C6-C7 81°; C5-C6-C7-O8 61°; C6-C7-O8-H22 -54°; C6-C7-C9-N10 67°; C7-C9-N10-H24 71°; hydrogen bond O11-H···O8 2.10 Å | 0.06 |
| 3 | C4-C5-C6-C7 87°; C5-C6-C7-O8 -60°; C6-C7-O8-H22 47°; C6-C7-C9-N10 62°; C7-C9-N10-H24 67°; hydrogen bond O11-H···O8 2.15 Å | 0.43 |
| 4 | C4-C5-C6-C7 101°; C5-C6-C7-O8 176°; C6-C7-O8-H22 70°; C6-C7-C9-N10 -180°; C7-C9-N10-H24 -91° | 0.62 |
| 5 | C4-C5-C6-C7 78°; C5-C6-C7-O8 -67°; C6-C7-O8-H22 89°; C6-C7-C9-N10 159°; C7-C9-N10-H24 54°; hydrogen bond O8-H···O11 2.10 Å | 0.96 |

**Cc1ccc(C[C@@H](O)[C@@H](O)C(C)(C)C)cc1**

| conformer | shape | energy above the lowest (kcal/mol) |
| --- | --- | --- |
| 1 | C4-C5-C6-C7 80°; C5-C6-C7-O8 53°; C6-C7-O8-H25 -45°; C6-C7-C9-O10 -63°; C7-C9-O10-H27 -49°; hydrogen bond O10-H···O8 2.16 Å | 0.00 |
| 2 | C4-C5-C6-C7 80°; C5-C6-C7-O8 51°; C6-C7-O8-H25 -45°; C6-C7-C9-O10 -63°; C7-C9-O10-H27 -49°; hydrogen bond O10-H···O8 2.16 Å | 0.03 |
| 3 | C4-C5-C6-C7 -99°; C5-C6-C7-O8 59°; C6-C7-O8-H25 -46°; C6-C7-C9-O10 61°; C7-C9-O10-H27 74° | 2.22 |
| 4 | C4-C5-C6-C7 71°; C5-C6-C7-O8 -61°; C6-C7-O8-H25 88°; C6-C7-C9-O10 -67°; C7-C9-O10-H27 61°; hydrogen bond O8-H···O10 2.24 Å | 2.44 |
| 5 | C4-C5-C6-C7 78°; C5-C6-C7-O8 62°; C6-C7-O8-H25 -58°; C6-C7-C9-O10 156°; C7-C9-O10-H27 57° | 3.45 |